Geometry (computed, isolated molecules, Å, at the energy minimum)

**CSc1cnccc1C1CC1, C9H11NS**

Rotational constants (GHz): 1.085, 1.006, 0.584

22
CSc1cnccc1C1CC1
C -0.1131 -1.2229 -0.4296
C -0.5017 0.0324 0.2477
C -1.2185 1.2616 2.1937
H 1.1785 -1.8891 1.2440
H -0.8298 -3.3045 -0.6523
H -0.8414 -0.8371 2.1954
H -0.0199 -1.1378 -1.5015
S -0.1019 1.4233 -2.1419
H 1.5870 -2.6630 -0.3569
H 1.9479 0.2709 -1.5809
C 1.6919 1.2339 -2.0172
C 0.8465 -2.1724 0.2557
H -1.2218 -2.5590 0.9601
H 2.0836 1.2856 -3.0306
H -0.9537 3.3513 -0.2674
C -0.9233 2.4068 0.2614
H 2.1168 2.0378 -1.4220
H -1.4910 1.2847 3.2410
N -1.2709 2.4295 1.5469
C -0.8486 0.0655 1.5995
C -0.5292 1.2599 -0.4318
C -0.5873 -2.5572 0.0869

**C#CCCSCc1ccco1, C9H10OS**

Rotational constants (GHz): 1.121, 0.814, 0.544

21
C#CCCSCc1ccco1
C 2.1172 0.5440 0.7611
H 2.0617 0.3437 1.8297
S 1.2971 2.1311 0.4091
C 1.0612 -1.7371 -1.7776
C 1.5525 -0.6087 0.0296
H -0.1010 -3.3076 -0.8289
C -0.4142 1.7034 0.7995
H -4.6682 0.2955 0.6423
C -1.2049 1.1919 -0.4076
C 0.8030 -1.6687 0.4309
H 0.5121 -1.8903 1.4428
H -1.2213 1.9617 -1.1793
H 1.1077 -1.9038 -2.8374
O 1.7210 -0.6384 -1.3204
H -0.7143 0.3184 -0.8366
C 0.4811 -2.4072 -0.7533
H 3.1612 0.7062 0.4950
H -0.4188 0.9641 1.6004
H -0.8771 2.6090 1.1879
C -3.6844 0.5525 0.3385
C -2.5715 0.8401 -0.0256

**N/C=C/C=C/C=C\C1CCC1, C10H15N**

Rotational constants (GHz): 3.460, 0.303, 0.291

26
N/C=C/C=C/C=C\C1CCC1
H 3.3216 2.1326 0.6579
H -3.1366 -0.4172 -0.8875
C 1.0102 -0.7412 -0.7368
C -0.4276 -0.5776 -0.7249
H 1.6078 0.1427 3.2778
H -5.2961 -1.2196 -1.7809
H 1.3945 -1.4429 -1.4696
H 3.1766 0.1403 2.4469
C -2.6834 -1.1263 -1.5732
H 0.5285 1.0437 1.2297
H 1.5434 2.6517 3.1024
H -0.8115 -1.9626 -2.2547
H -0.8649 0.1247 -0.0250
C 1.5997 0.8734 1.1264
H 1.8216 3.0813 0.6391
C 2.3327 2.2410 1.1042
H 2.9495 -0.3426 -0.0794
H -3.0188 -2.5438 -3.0944
H 3.3127 2.5443 3.1262
C 2.4100 2.1774 2.6440
N -4.8386 -1.6959 -2.5399
H -5.3311 -2.5253 -2.8210
C 1.8970 -0.1134 0.0580
C -1.2484 -1.2590 -1.5516
C 2.2165 0.6505 2.5328
C -3.4651 -1.8362 -2.4065

**CC(C)(C)c1nnccc1Cl, C8H11ClN2**

Rotational constants (GHz): 1.214, 0.984, 0.618

22
CC(C)(C)c1nnccc1Cl
N 1.5016 2.3092 -0.8819
C 0.0582 -2.0214 -0.1040
N 1.2443 1.2498 -0.1221
H -0.7794 -2.1236 -0.7881
C 0.0372 -0.6958 0.6680
H -1.2973 -1.3852 2.2077
C 0.1661 0.4775 -0.2989
H 1.2529 0.2027 2.2371
H -2.1477 -0.6082 0.8758
H 2.1636 -0.8080 1.1278
H 1.0865 -1.5592 2.3168
H -1.2553 0.3705 2.0462
C -0.4901 1.8860 -2.1246
H 0.9844 -2.1157 -0.6712
C -0.7414 0.7911 -1.3309
Cl -2.1724 -0.1174 -1.6792
C 0.6581 2.6203 -1.8561
C -1.2520 -0.5667 1.4891
C 1.2126 -0.7090 1.6456
H -1.1622 2.1577 -2.9247
H 0.0143 -2.8461 0.6080
H 0.9180 3.4914 -2.4405

**CC(C)(CNC(=O)c1nnns1)c1cnccn1, C10H12N6OS**

Rotational constants (GHz): 0.705, 0.217, 0.180

30
CC(C)(CNC(=O)c1nnns1)c1cnccn1
H 1.0226 0.6307 2.4945
C 0.5559 -3.4614 0.4009
C 1.5554 0.1177 -0.1214
N 0.9885 -1.2088 -0.2103
N -0.7886 -4.9179 -0.5466
N -0.3006 -3.6539 -0.5694
C 0.5953 1.1700 0.4458
C 1.3635 2.4944 0.5064
N -0.3342 -5.6633 0.3925
H 2.2358 2.3887 1.1518
H -3.6425 1.8234 -2.6346
H 1.8825 0.4185 -1.1157
H -0.4041 -0.1723 1.8376
H 0.7422 3.2926 0.9098
S 0.7622 -4.8427 1.3516
H -1.8677 0.1572 -3.2123
C -1.6245 2.2587 -0.1430
C -2.7758 1.6887 -2.0025
C 1.2765 -2.1786 0.6673
O 2.0400 -2.0983 1.6174
N -0.7132 0.5870 -1.5553
C -1.7926 0.7681 -2.3231
H 1.7019 2.7959 -0.4853
H -1.5563 2.8687 0.7483
H 2.4240 0.0526 0.5317
C 0.1512 0.7649 1.8543
H -0.4875 1.5280 2.2974
H 0.3056 -1.3875 -0.9307
N -2.6970 2.4451 -0.9039
C -0.6184 1.3337 -0.4534

**O[C@H]1CO[C@H](Br)C1, C4H7BrO2**

Rotational constants (GHz): 5.161, 0.912, 0.864

14
O[C@H]1CO[C@H](Br)C1
H -1.6845 -0.8086 -1.3087
Br -1.3194 -2.5666 0.3961
O 0.9792 1.7767 -0.5172
O -1.3701 0.2240 0.3943
H -0.3632 1.4750 1.6652
H 0.6258 -0.3167 -1.8204
C -1.0079 -0.7958 -0.4645
H 0.0927 2.0042 -0.8110
C -0.2077 0.5161 1.1823
C 0.4810 -0.6134 -0.7835
H 1.8875 0.3681 0.5892
C 0.9065 0.5308 0.1521
H -0.0638 -0.2706 1.9269
H 1.0439 -1.5232 -0.6008